## Calculated proton affinities (isolated molecules, 298.15 K, machine-learned potential, ±0.6 kcal/mol)

### O=C(Br)C(=O)OC(F)(F)F

ion formed,atom,proton affinity (kcal/mol)
O=C(Br)C(=[OH+])OC(F)(F)F,O,169.1
O=C(OC(F)(F)F)C(=[OH+])Br,O,166.6

### O=C(Br)C(=O)c1ccc(Cl)cc1

ion formed,atom,proton affinity (kcal/mol)
O=C(Br)C(=[OH+])c1ccc(Cl)cc1,O,192.8
O=C(C(=[OH+])Br)c1ccc(Cl)cc1,O,178.6

### O=C(C(=O)C1CC1)c1ccco1

ion formed,atom,proton affinity (kcal/mol)
O=C(C(=[OH+])c1ccco1)C1CC1,O,207.8
O=C(C(=[OH+])C1CC1)c1ccco1,O,202.8

### O=C(C(=O)C1CC1)c1ccncc1

ion formed,atom,proton affinity (kcal/mol)
O=C(C(=O)C1CC1)c1cc[nH+]cc1,N,221.3
O=C(C(=[OH+])C1CC1)c1ccncc1,O,198.0
O=C(C(=[OH+])c1ccncc1)C1CC1,O,194.8

### O=C(C(=O)C1CCC1)c1ccco1

ion formed,atom,proton affinity (kcal/mol)
O=C(C(=[OH+])c1ccco1)C1CCC1,O,207.7
O=C(C(=[OH+])C1CCC1)c1ccco1,O,199.4

### O=C(CCO)C(=O)Oc1ccccc1

ion formed,atom,proton affinity (kcal/mol)
O=C(CCO)C(=[OH+])Oc1ccccc1,O,204.0
O=C(Oc1ccccc1)C(=[OH+])CCO,O,198.2
O=C(CCO)C(=O)[OH+]c1ccccc1,O,184.0

### O=C(CCO)C(=O)c1ccccc1

ion formed,atom,proton affinity (kcal/mol)
O=C(CCO)C(=[OH+])c1ccccc1,O,211.0
O=C(C(=[OH+])CCO)c1ccccc1,O,201.9

### O=C(CO)C(=O)C(F)F

ion formed,atom,proton affinity (kcal/mol)
O=C(C(=[OH+])CO)C(F)F,O,180.7
O=C(C[OH2+])C(=O)C(F)F,O,177.7
O=C(CO)C(=[OH+])C(F)F,O,177.1